Electron affinities of radicals, calculated (isolated molecules, 298.15 K, ±0.5 kcal/mol)

radical: anion | electron affinity (kcal/mol)
CC1CC[C](C(=O)O)C(C)C1: CC1CC[C-](C(=O)O)C(C)C1 | 37.0
CC1CCC(C([O])=O)C(C)C1: CC1CCC(C(=O)[O-])C(C)C1 | 78.7
CC1CCC(C(F)(F)F)[C](C(=O)O)C1: CC1CCC(C(F)(F)F)[C-](C(=O)O)C1 | 47.4
CC1CCC(C(F)(F)F)C(C([O])=O)C1: CC1CCC(C(F)(F)F)C(C(=O)[O-])C1 | 84.6
CC1CCC([O])C(C=O)C1: CC1CCC([O-])C(C=O)C1 | 56.2
CC1CCC(O)[C](C=O)C1: CC1CCC(O)[C-](C=O)C1 | 49.1
CC1CC[C](S(C)(=O)=O)CC1Cc1ccccc1: CC1CC[C-](S(C)(=O)=O)CC1Cc1ccccc1 | 46.2
[CH2]S(=O)(=O)C1CCC(C)C(Cc2ccccc2)C1: [CH2-]S(=O)(=O)C1CCC(C)C(Cc2ccccc2)C1 | 52.2
CC1CCC([S])CC1F: CC1CCC([S-])CC1F | 52.9